# Conformers of C1CC[C@H]2N[C@H]3CNN[C@H]3[C@H]2C1 (calculated, gas phase, atoms numbered as in the SMILES, hydrogens last, ±0.1 kcal/mol)

conformer: shape | ΔE (kcal/mol)
- 1: N5 on C4 axial; C10 on C11 equatorial | 0.00
- 2: N5 on C4 axial; C10 on C11 equatorial | 1.51
- 3: differs in other angles | 3.06
- 4: N5 on C4 axial; C10 on C11 equatorial | 3.54
- 5: differs in other angles | 8.12